Calculated reaction thermochemistry (gas phase, 298.15 K, ±1.8 to 4 kJ/mol):

reaction,type,heat of reaction (kJ/mol)
CC(N)(O)Br + C = CC + NC(O)Br,exchange of groups with methane,34
CN(C)C(N)n1ccnn1 + ClCl = CN(C)C(N)n1cc(Cl)nn1 + Cl,chlorination of the aromatic ring,-110
NCNC(=O)CC(=O)OO + C = CCC(=O)OO + NCNC=O,exchange of groups with methane,31
CC(=O)Nc1cc2ccc(C(C)(C)C)cc2o1 + C = CC + CC(C)(C)c1ccc2cc(NC=O)oc2c1,exchange of groups with methane,38
O=[N+]([O-])c1ccc(C2CC=CCC2)cc1 + [H][H] = O=[N+]([O-])c1ccc(C2CCCCC2)cc1,hydrogenation of the C=C bond,-119
[N-]=[N+]=Cc1ccc(S)cc1 + O[N+](=O)[O-] = [N-]=[N+]=Cc1ccc(S)c([N+](=O)[O-])c1 + O,nitration of the aromatic ring with nitric acid,-114
CS(=O)(=O)C(=C=O)CC1CCC1 + ClCl = O=C=C(CC1CCC1)S(=O)(=O)CCl + Cl,chlorination of a saturated carbon,-98
C#CC1CCCC2CCCCC12 + C = C#C + CC1CCCC2CCCCC12,exchange of groups with methane,33
C=Cc1cnns1 + Cl = ClCCc1cnns1,addition of hydrogen chloride to the C=C bond,-49
NCC1C=CCCC1c1ccc([N+](=O)[O-])cc1 + 3 [H][H] = NCC1C=CCCC1c1ccc(N)cc1 + 2 O,reduction of the nitro group with hydrogen,-451
NC(CO)C(=O)NCc1ccccc1 + O[N+](=O)[O-] = NC(CO)C(=O)NCc1ccccc1[N+](=O)[O-] + O,nitration of the aromatic ring with nitric acid,-122
CN(C)N1CCN(Cc2ccccc2)CC1 + C = CN1CCN(N(C)C)CC1 + Cc1ccccc1,exchange of groups with methane,18